Conformers of CN[C@]1(/C(N)=N/O)c2nnsc2[C@@]1(Br)C(=O)O (calculated, gas phase, atoms numbered as in the SMILES, hydrogens last, ±0.1 kcal/mol)

conformer,shape,energy above the lowest (kcal/mol)
1,C1-N2-C3-C4 76°; N2-C3-C4-N5 23°; C3-C4-N5-H22 162°; C4-N6-O7-H24 -178°; C12-C13-C15-O16 -20°,0.00
2,C1-N2-C3-C4 -63°; N2-C3-C4-N5 -49°; C3-C4-N5-H22 174°; C4-N6-O7-H24 -178°; C12-C13-C15-O16 -10°,0.73
3,C1-N2-C3-C4 74°; N2-C3-C4-N5 40°; C3-C4-N5-H22 -176°; C4-N6-O7-H24 -175°; C12-C13-C15-O16 -135°; hydrogen bond O17-H···N6 2.00 Å,2.71
4,C1-N2-C3-C4 62°; N2-C3-C4-N5 48°; C3-C4-N5-H22 47°; C4-N6-O7-H24 -179°; C12-C13-C15-O16 157°; hydrogen bond N5-H···O16 2.25 Å,2.85
5,C1-N2-C3-C4 61°; N2-C3-C4-N5 -116°; C3-C4-N5-H22 5°; C4-N6-O7-H24 178°; C12-C13-C15-O16 -28°; hydrogen bond O17-H···N6 1.86 Å,3.39